Conformers, computed (gas phase, atoms numbered as in the SMILES, hydrogens last, ±0.1 kcal/mol)

CS(=O)(=O)c1ncnnc1C(=O)O:

conformer,shape,energy above the lowest (kcal/mol)
1,C1-S2-C5-N6 -97°; N9-C10-C11-O12 117°; C10-C11-O13-H18 179°,0.00
2,C1-S2-C5-N6 0°; N9-C10-C11-O12 -180°; C10-C11-O13-H18 0°; hydrogen bond O13-H···N9 1.99 Å,0.31
3,C1-S2-C5-N6 -28°; N9-C10-C11-O12 -116°; C10-C11-O13-H18 -179°,0.88
4,C1-S2-C5-N6 88°; N9-C10-C11-O12 63°; C10-C11-O13-H18 -178°,1.81
5,C1-S2-C5-N6 -2°; N9-C10-C11-O12 -44°; C10-C11-O13-H18 10°; hydrogen bond O13-H···O3 1.86 Å,2.80

18
CS(=O)(=O)c1ncnnc1C(=O)O conformer 1, 0.00 kcal/mol
C 1.53 -1.90 0.16
S 1.44 -0.29 0.85
O 0.70 -0.33 2.08
O 2.72 0.32 0.79
C 0.36 0.59 -0.30
N 0.94 1.31 -1.23
C 0.12 2.06 -1.97
N -1.20 2.15 -1.83
N -1.79 1.39 -0.91
C -1.03 0.60 -0.16
C -1.77 -0.34 0.75
O -1.68 -1.53 0.63
O -2.55 0.30 1.62
H 0.52 -2.32 0.12
H 2.16 -2.47 0.84
H 1.99 -1.83 -0.82
H 0.55 2.66 -2.75
H -3.00 -0.38 2.14

18
CS(=O)(=O)c1ncnnc1C(=O)O conformer 2, 0.31 kcal/mol
C 0.86 1.77 -1.98
S 0.60 1.58 -0.24
O 1.88 1.59 0.40
O -0.46 2.45 0.14
C -0.03 -0.12 -0.14
N -0.14 -0.75 -1.29
C -0.60 -2.01 -1.23
N -0.97 -2.66 -0.14
N -0.85 -2.01 1.02
C -0.40 -0.77 1.05
C -0.32 -0.17 2.43
O 0.06 0.95 2.62
O -0.72 -0.99 3.40
H 1.23 2.79 -2.06
H -0.07 1.66 -2.51
H 1.61 1.06 -2.33
H -0.70 -2.55 -2.16
H -0.98 -1.83 3.00

18
CS(=O)(=O)c1ncnnc1C(=O)O conformer 3, 0.88 kcal/mol
C 1.52 -2.07 0.79
S 1.42 -0.64 -0.24
O 2.08 0.45 0.41
O 1.74 -1.01 -1.58
C -0.33 -0.24 -0.18
N -1.17 -1.24 0.04
C -2.46 -0.89 0.11
N -2.95 0.34 0.03
N -2.09 1.34 -0.18
C -0.80 1.07 -0.30
C 0.09 2.23 -0.66
O 0.70 2.27 -1.68
O 0.06 3.18 0.28
H 2.58 -2.32 0.79
H 0.93 -2.87 0.35
H 1.19 -1.82 1.79
H -3.18 -1.68 0.27
H 0.64 3.89 -0.03

18
CS(=O)(=O)c1ncnnc1C(=O)O conformer 4, 1.81 kcal/mol
C -0.51 -2.04 1.09
S -1.44 -0.75 0.35
O -1.77 0.23 1.35
O -2.45 -1.31 -0.49
C -0.22 0.04 -0.72
N -0.10 -0.46 -1.93
C 0.74 0.20 -2.73
N 1.44 1.29 -2.42
N 1.33 1.77 -1.19
C 0.52 1.16 -0.33
C 0.51 1.77 1.05
O 0.14 2.88 1.28
O 1.03 0.92 1.95
H 0.32 -1.61 1.64
H -1.20 -2.55 1.76
H -0.17 -2.72 0.30
H 0.87 -0.18 -3.74
H 0.96 1.36 2.81

CS(=O)(=O)c1ncsc1S(=O)(=O)N[C@H]1CCN1:

conformer,shape,energy above the lowest (kcal/mol)
1,C1-S2-C5-N6 -99°; S8-C9-S10-O11 1°; C9-S10-N13-C14 71°; S10-N13-C14-C15 179°; hydrogen bond N13-H···O3 1.97 Å,0.00
2,C1-S2-C5-N6 37°; S8-C9-S10-O11 -106°; C9-S10-N13-C14 -65°; S10-N13-C14-C15 -68°; hydrogen bond N13-H···O4 2.08 Å,0.52
3,C1-S2-C5-N6 -100°; S8-C9-S10-O11 0°; C9-S10-N13-C14 65°; S10-N13-C14-C15 173°; hydrogen bond N13-H···O3 2.02 Å,1.69
4,C1-S2-C5-N6 101°; S8-C9-S10-O11 0°; C9-S10-N13-C14 -69°; S10-N13-C14-C15 95°; hydrogen bond N13-H···O3 1.98 Å,2.33
5,C1-S2-C5-N6 22°; S8-C9-S10-O11 -2°; C9-S10-N13-C14 59°; S10-N13-C14-C15 167°; hydrogen bond N13-H···O4 2.10 Å,4.24

CS(=O)(=O)c1nnc(Cl)n1CC[C@]12C[C@H]1CCCCN2:

conformer,shape,energy above the lowest (kcal/mol)
1,C1-S2-C5-N6 -24°; C8-N10-C11-C12 -106°; N10-C11-C12-C13 64°; C11-C12-C13-C14 -82°,0.00
2,C1-S2-C5-N6 -37°; C8-N10-C11-C12 -74°; N10-C11-C12-C13 -63°; C11-C12-C13-C14 -71°,0.05
3,C1-S2-C5-N6 -2°; C8-N10-C11-C12 64°; N10-C11-C12-C13 63°; C11-C12-C13-C14 -82°; hydrogen bond N20-H···O3 2.10 Å,0.61
4,C1-S2-C5-N6 -5°; C8-N10-C11-C12 -89°; N10-C11-C12-C13 -174°; C11-C12-C13-C14 -79°,0.68
5,C1-S2-C5-N6 -2°; C8-N10-C11-C12 -86°; N10-C11-C12-C13 -179°; C11-C12-C13-C14 -86°,0.88

CS(=O)(=O)c1nnc(F)c(CCO)n1:

conformer,shape,energy above the lowest (kcal/mol)
1,C1-S2-C5-N6 -6°; C8-C10-C11-C12 -179°; C10-C11-C12-O13 -65°; C11-C12-O13-H22 78°; hydrogen bond O13-H···N14 2.30 Å,0.00
2,C1-S2-C5-N6 1°; C8-C10-C11-C12 -100°; C10-C11-C12-O13 59°; C11-C12-O13-H22 -173°,1.42
3,C1-S2-C5-N6 4°; C8-C10-C11-C12 -91°; C10-C11-C12-O13 55°; C11-C12-O13-H22 69°,1.90
4,C1-S2-C5-N6 0°; C8-C10-C11-C12 -180°; C10-C11-C12-O13 180°; C11-C12-O13-H22 -180°,2.18
5,C1-S2-C5-N6 -2°; C8-C10-C11-C12 -95°; C10-C11-C12-O13 179°; C11-C12-O13-H22 175°,3.01

CS(=O)(=O)c1nnc(NC(=O)c2ncc(/C=C\Cl)cn2)s1:

conformer,shape,energy above the lowest (kcal/mol)
1,C1-S2-C5-N6 43°; N7-C8-N9-C10 -178°; C8-N9-C10-O11 0°; N9-C10-C12-N13 -180°; C14-C15-C16-C17 -160°,0.00
2,C1-S2-C5-N6 -7°; N7-C8-N9-C10 180°; C8-N9-C10-O11 0°; N9-C10-C12-N13 -180°; C14-C15-C16-C17 -161°,0.21
3,C1-S2-C5-N6 -46°; N7-C8-N9-C10 177°; C8-N9-C10-O11 1°; N9-C10-C12-N13 -2°; C14-C15-C16-C17 -169°,0.26
4,C1-S2-C5-N6 -11°; N7-C8-N9-C10 180°; C8-N9-C10-O11 0°; N9-C10-C12-N13 1°; C14-C15-C16-C17 162°,0.43

CS(=O)(=O)c1nnc(NCc2nc3c(S(C)(=O)=O)nncc3s2)s1:

conformer,shape,energy above the lowest (kcal/mol)
1,C1-S2-C5-N6 65°; N7-C8-N9-C10 -22°; C8-N9-C10-C11 -59°; N9-C10-C11-N12 -13°; C13-C14-S15-C16 -179°,0.00
2,C1-S2-C5-N6 -43°; N7-C8-N9-C10 -17°; C8-N9-C10-C11 -67°; N9-C10-C11-N12 -35°; C13-C14-S15-C16 176°,1.99
3,C1-S2-C5-N6 -38°; N7-C8-N9-C10 -12°; C8-N9-C10-C11 -75°; N9-C10-C11-N12 -93°; C13-C14-S15-C16 178°,2.07
4,C1-S2-C5-N6 -27°; N7-C8-N9-C10 -16°; C8-N9-C10-C11 -65°; N9-C10-C11-N12 -37°; C13-C14-S15-C16 178°,2.12
5,C1-S2-C5-N6 -40°; N7-C8-N9-C10 -10°; C8-N9-C10-C11 -170°; N9-C10-C11-N12 11°; C13-C14-S15-C16 180°,2.32